Calculated isomers (gas phase, 298.15 K):

C5H3F2N (±1.5 kJ/mol):

| isomer | enthalpy above the lowest of these (kJ/mol) |
| --- | --- |
| Fc1ccnc(F)c1 | 0 |
| Fc1ccc(F)nc1 | 11 |
| Fc1cccnc1F | 20 |
| Fc1cncc(F)c1 | 36 |
| Fc1ccncc1F | 44 |

C12H13N7O (±1.3 kJ/mol):

| isomer | enthalpy above the lowest of these (kJ/mol) |
| --- | --- |
| Oc1c[nH]cc1/N=N/c1nnc2c(n1)[C@H]1CCNC[C@@H]21 | 0 |
| Oc1c[nH]cc1/N=N/c1nnc2c(n1)[C@H]1CCNC[C@H]21 | 62 |

C11H16BrN (±2 kJ/mol):

| isomer | enthalpy above the lowest of these (kJ/mol) |
| --- | --- |
| CC(C)(C)c1cccc(NCBr)c1 | 0 |
| NC[C@H](CCBr)Cc1ccccc1 | 21 |
| CN(C)C[C@H](Br)Cc1ccccc1 | 59 |

C3H5F3N2S (±1.7 kJ/mol):

| isomer | enthalpy above the lowest of these (kJ/mol) |
| --- | --- |
| CNC(=S)NC(F)(F)F | 0 |
| FCNC(=S)NC(F)F | 35 |

C18H28N4SSi (±1.4 kJ/mol):

| isomer | enthalpy above the lowest of these (kJ/mol) |
| --- | --- |
| C[Si](C)(C)[C@H]1CCC[C@@H](NCc2cccc(Cc3nnns3)c2)C1 | 0 |
| C[Si](C)(C)[C@H]1CCC[C@H](NCc2cccc(Cc3nnns3)c2)C1 | 18 |

C8H8FN3O3S (±1.1 kJ/mol):

| isomer | enthalpy above the lowest of these (kJ/mol) |
| --- | --- |
| NC(=O)[C@H]1CS[C@@H]1C(=O)Nc1cnoc1F | 0 |
| NC(=O)[C@H]1CS[C@H]1C(=O)Nc1cnoc1F | 10 |